Computed positions (Å), relaxed molecules. Atoms in the order of the SMILES, hydrogens last

C1: at (2.374, -0.736, 0.619)
N2: at (1.425, -1.117, 1.649)
C3: at (0.219, -1.366, 1.338)
C4: at (-0.420, -1.329, -0.031)
C5: at (-0.843, 0.053, -0.387)
C6: at (-0.578, 1.275, 0.140)
C7: at (-1.277, 2.226, -0.675)
C8: at (-1.908, 1.506, -1.631)
O9: at (-1.659, 0.176, -1.473)
H10: at (2.865, 0.182, 0.937)
H11: at (1.949, -0.573, -0.372)
H12: at (3.144, -1.506, 0.559)
H13: at (-0.444, -1.624, 2.160)
H14: at (-1.295, -1.979, -0.028)
H15: at (0.261, -1.718, -0.790)
H16: at (0.036, 1.469, 1.001)
H17: at (-1.304, 3.294, -0.560)
H18: at (-2.545, 1.767, -2.455)

Bonds of each atom but hydrogen, with their lengths:
C1: N2 1.451, H10 1.089, H11 1.091, H12 1.091
N2: C1 1.451, C3 1.270
C3: N2 1.270, C4 1.511, H13 1.087
C4: C3 1.511, C5 1.488, H14 1.090, H15 1.091
C5: C4 1.488, C6 1.357, O9 1.364
C6: C5 1.357, C7 1.434, H16 1.075
C7: C6 1.434, C8 1.353, H17 1.075
C8: C7 1.353, O9 1.362, H18 1.074
O9: C5 1.364, C8 1.362

Double bond: N2=C3
Aromatic bonds: C5:C6, C5:O9, C6:C7, C7:C8, C8:O9

N2=C3 Z: C1 and C4 on the same side

SMILES: C/N=C\Cc1ccco1


O1: at (-2.564, 0.782, -2.605)
C2: at (-1.387, 0.589, -2.780)
O3: at (-0.815, 0.628, -4.001)
C4: at (-0.393, 0.283, -1.733)
C5: at (-0.784, 0.203, -0.457)
C6: at (0.072, -0.093, 0.692)
C7: at (-0.492, -0.155, 1.965)
C8: at (0.318, -0.439, 3.058)
N9: at (1.630, -0.661, 2.969)
C10: at (2.167, -0.600, 1.744)
C11: at (1.447, -0.325, 0.593)
H12: at (-1.522, 0.833, -4.625)
H13: at (0.627, 0.134, -2.054)
H14: at (-1.836, 0.370, -0.248)
H15: at (-1.551, 0.017, 2.103)
H16: at (-0.107, -0.490, 4.052)
H17: at (3.232, -0.781, 1.687)
H18: at (1.956, -0.292, -0.359)

Bonds of each atom but hydrogen, with their lengths:
O1: C2 1.205
C2: O1 1.205, O3 1.349, C4 1.476
O3: C2 1.349, H12 0.965
C4: C2 1.476, C5 1.337, H13 1.080
C5: C4 1.337, C6 1.463, H14 1.085
C6: C5 1.463, C7 1.394, C11 1.398
C7: C6 1.394, C8 1.390, H15 1.082
C8: C7 1.390, N9 1.334, H16 1.082
N9: C8 1.334, C10 1.339
C10: N9 1.339, C11 1.385, H17 1.082
C11: C6 1.398, C10 1.385, H18 1.080

Double bonds: O1=C2, C4=C5
Aromatic bonds: C6:C7, C6:C11, C7:C8, C8:N9, N9:C10, C10:C11

C4=C5 E: C2 and C6 on opposite sides

SMILES: O=C(O)/C=C/c1ccncc1


N1: at (1.394, -0.816, 3.377)
C2: at (0.489, -1.289, 2.326)
C3: at (1.240, -1.379, 1.037)
C4: at (0.918, -0.792, -0.126)
C5: at (-0.236, 0.053, -0.370)
C6: at (-0.461, 0.587, -1.569)
O7: at (-1.569, 1.397, -1.759)
C8: at (-1.724, 1.893, -3.000)
F9: at (-2.814, 2.631, -3.012)
F10: at (-0.690, 2.649, -3.373)
F11: at (-1.849, 0.930, -3.916)
H12: at (1.668, 0.139, 3.192)
H13: at (0.927, -0.822, 4.274)
H14: at (0.157, -2.288, 2.611)
H15: at (-0.409, -0.675, 2.212)
H16: at (2.146, -1.970, 1.081)
H17: at (1.575, -0.952, -0.973)
H18: at (-0.936, 0.268, 0.426)
H19: at (0.171, 0.436, -2.433)

Bonds of each atom but hydrogen, with their lengths:
N1: C2 1.465, H12 1.011, H13 1.011
C2: N1 1.465, C3 1.495, H14 1.091, H15 1.094
C3: C2 1.495, C4 1.342, H16 1.083
C4: C3 1.342, C5 1.451, H17 1.084
C5: C4 1.451, C6 1.332, H18 1.082
C6: C5 1.332, O7 1.386, H19 1.081
O7: C6 1.386, C8 1.345
C8: O7 1.345, F9 1.316, F10 1.334, F11 1.335
F9: C8 1.316
F10: C8 1.334
F11: C8 1.335

Double bonds: C3=C4, C5=C6

C3=C4 Z: C2 and C5 on the same side
C5=C6 E: C4 and O7 on opposite sides

SMILES: NC/C=C\C=C\OC(F)(F)F